# Conformers, computed (gas phase, atoms numbered as in the SMILES, hydrogens last, ±0.004 eV)

## CC(=O)OC[C@H](F)c1ccco1

{"conformer": "1", "shape": "C1-C2-O4-C5 -179°; C2-O4-C5-C6 -79°; O4-C5-C6-F7 -60°; C5-C6-C8-C9 -131°", "energy_above_the_lowest_ev": 0.000}
{"conformer": "2", "shape": "C1-C2-O4-C5 179°; C2-O4-C5-C6 77°; O4-C5-C6-F7 176°; C5-C6-C8-C9 -133°", "energy_above_the_lowest_ev": 0.011}
{"conformer": "3", "shape": "C1-C2-O4-C5 -179°; C2-O4-C5-C6 -80°; O4-C5-C6-F7 -63°; C5-C6-C8-C9 112°", "energy_above_the_lowest_ev": 0.043}
{"conformer": "4", "shape": "C1-C2-O4-C5 -175°; C2-O4-C5-C6 97°; O4-C5-C6-F7 64°; C5-C6-C8-C9 97°", "energy_above_the_lowest_ev": 0.051}
{"conformer": "5", "shape": "C1-C2-O4-C5 -180°; C2-O4-C5-C6 177°; O4-C5-C6-F7 -69°; C5-C6-C8-C9 106°", "energy_above_the_lowest_ev": 0.053}

## CC(C)(C)[C@H](F)CC(F)F

{"conformer": "1", "shape": "C1-C2-C5-F6 61°; C2-C5-C7-C8 -178°; C5-C7-C8-F9 64°", "energy_above_the_lowest_ev": 0.000}
{"conformer": "2", "shape": "C1-C2-C5-F6 -173°; C2-C5-C7-C8 -154°; C5-C7-C8-F9 -55°", "energy_above_the_lowest_ev": 0.104}
{"conformer": "3", "shape": "C1-C2-C5-F6 58°; C2-C5-C7-C8 -91°; C5-C7-C8-F9 -57°", "energy_above_the_lowest_ev": 0.134}
{"conformer": "4", "shape": "C1-C2-C5-F6 -51°; C2-C5-C7-C8 -71°; C5-C7-C8-F9 -50°", "energy_above_the_lowest_ev": 0.160}
{"conformer": "5", "shape": "C1-C2-C5-F6 -165°; C2-C5-C7-C8 -69°; C5-C7-C8-F9 -153°", "energy_above_the_lowest_ev": 0.193}

## CC(C)(C)[C@H](F)C[C@H]1CO1

{"conformer": "1", "shape": "C1-C2-C5-F6 64°; C2-C5-C7-C8 -163°; C5-C7-C8-C9 -21°", "energy_above_the_lowest_ev": 0.000}
{"conformer": "2", "shape": "C1-C2-C5-F6 53°; C2-C5-C7-C8 61°; C5-C7-C8-C9 -163°", "energy_above_the_lowest_ev": 0.033}
{"conformer": "3", "shape": "C1-C2-C5-F6 -175°; C2-C5-C7-C8 -178°; C5-C7-C8-C9 -159°", "energy_above_the_lowest_ev": 0.069}
{"conformer": "4", "shape": "C1-C2-C5-F6 179°; C2-C5-C7-C8 -94°; C5-C7-C8-C9 -139°", "energy_above_the_lowest_ev": 0.081}
{"conformer": "5", "shape": "C1-C2-C5-F6 -176°; C2-C5-C7-C8 -80°; C5-C7-C8-C9 116°", "energy_above_the_lowest_ev": 0.103}